# Isomers (computed, isolated molecules, 298.15 K)

## C12H13F2NO (±0.3 kcal/mol)

isomer,enthalpy above the lowest of these (kcal/mol)
C=C[C@@H](N/C=C\C(F)F)Oc1ccccc1,0.4
C=C[C@@H](N/C=C/C(F)F)Oc1ccccc1,0.0

## C11H20O2Si (±0.2 kcal/mol)

isomer,enthalpy above the lowest of these (kcal/mol)
C=C(CO/C=C\[Si](C)(C)C)CC(C)=O,0.2
C=C(CO/C=C/[Si](C)(C)C)CC(C)=O,0.0

## C6H11N3O (±0.5 kcal/mol)

isomer,enthalpy above the lowest of these (kcal/mol)
CO[C@@H]1CCC[C@H]1N=[N+]=[N-],4.9
CN(C)/C(CCC#N)=N/O,0.0

## C9H12O4 (±0.2 kcal/mol)

isomer,enthalpy above the lowest of these (kcal/mol)
C=CO[C@@H](/C=C/CC(=O)O)[C@H]1CO1,0.0
C=CO[C@@H](/C=C\CC(=O)O)[C@@H]1CO1,1.8
C=CO[C@@H](/C=C/CC(=O)O)[C@@H]1CO1,1.2
C=CO[C@@H](/C=C\CC(=O)O)[C@H]1CO1,1.3

## C6H10F3NO2 (±0.5 kcal/mol)

isomer,enthalpy above the lowest of these (kcal/mol)
COCCNC(=O)CC(F)(F)F,14.8
CCCC(=N)OCOC(F)(F)F,19.2
CCCNC(=O)OCC(F)(F)F,0.0
COCC(=O)N(C)CC(F)(F)F,25.1
CN(C)C/C(O)=C\OC(F)(F)F,39.8
CN(C)[C@@H](C=O)COC(F)(F)F,36.4

## C8H12O3S (±0.2 kcal/mol)

isomer,enthalpy above the lowest of these (kcal/mol)
C=C[C@@H](O/C=C\OC(C)=O)SC,0.0
C=C[C@@H](O/C=C/OC(C)=O)SC,0.6

## C12H22S (±0.6 kcal/mol)

isomer,enthalpy above the lowest of these (kcal/mol)
C=C[C@@H]1CCCC[C@@]1(S)C(C)(C)C,18.7
CC(C)[C@@H]1CC[C@H]2CCCS[C@@H]2C1,0.0
C1CC[C@@H]2CCCSCC[C@H]2CC1,13.6
C1CCC[C@H]2CCSCC[C@H]2CC1,16.2
C=C[C@@H](S/C=C\C(C)C)C(C)(C)C,31.1
CC(C)[C@@]12CCC[C@H]1CCSCC2,9.4

## C17H23N3O3 (±0.3 kcal/mol)

isomer,enthalpy above the lowest of these (kcal/mol)
O=C(O[C@@H]1CCC[C@@H](C(=O)C2CCCC2)CC1)c1ncncn1,0.0
O=C(O[C@@H]1CCC[C@H](C(=O)C2CCCC2)CC1)c1ncncn1,0.2